# Calculated conformers (gas phase, atoms numbered as in the SMILES, hydrogens last, ±0.1 kcal/mol)

## O=C(/C=C(\O)B(O)O)CCCO

conformer: shape, energy above the lowest (kcal/mol)
1: O1-C2-C3-C4 0°; C3-C4-O5-H14 0°; C3-C4-B6-O7 0°; C4-B6-O7-H15 -180°; C4-B6-O8-H16 0°; hydrogen bond O5-H···O1 1.69 Å, 0.00
2: O1-C2-C3-C4 1°; C3-C4-O5-H14 -1°; C3-C4-B6-O7 0°; C4-B6-O7-H15 180°; C4-B6-O8-H16 0°; hydrogen bond O5-H···O1 1.67 Å, 0.32
3: O1-C2-C3-C4 0°; C3-C4-O5-H14 0°; C3-C4-B6-O7 0°; C4-B6-O7-H15 -180°; C4-B6-O8-H16 0°; hydrogen bond O5-H···O1 1.66 Å, 0.53
4: O1-C2-C3-C4 0°; C3-C4-O5-H14 0°; C3-C4-B6-O7 -180°; C4-B6-O7-H15 0°; C4-B6-O8-H16 1°; hydrogen bond O5-H···O1 1.66 Å, 4.26
5: O1-C2-C3-C4 0°; C3-C4-O5-H14 0°; C3-C4-B6-O7 -1°; C4-B6-O7-H15 180°; C4-B6-O8-H16 180°; hydrogen bond O5-H···O1 1.69 Å; hydrogen bond O12-H···O1 2.12 Å, 4.49

## COc1ccc([C@@H](CCl)N=O)cc1

1: C1-O2-C3-C4 0°; C5-C6-C7-C8 124°; C6-C7-C8-Cl9 -177°; C6-C7-N10-O11 110°, 0.00
2: C1-O2-C3-C4 1°; C5-C6-C7-C8 -62°; C6-C7-C8-Cl9 -177°; C6-C7-N10-O11 113°, 0.01
3: C1-O2-C3-C4 -180°; C5-C6-C7-C8 115°; C6-C7-C8-Cl9 -172°; C6-C7-N10-O11 -103°, 0.38
4: C1-O2-C3-C4 -180°; C5-C6-C7-C8 -64°; C6-C7-C8-Cl9 -68°; C6-C7-N10-O11 -111°, 0.68
5: C1-O2-C3-C4 180°; C5-C6-C7-C8 115°; C6-C7-C8-Cl9 -68°; C6-C7-N10-O11 -111°, 0.74

## C=C[C@@H]1C=CCC[C@H]1C(=C)C

1: C1-C2-C3-C4 -115°; C7-C8-C9-C10 -114°, 0.00
2: C1-C2-C3-C4 15°; C7-C8-C9-C10 108°, 0.66
3: C1-C2-C3-C4 -122°; C7-C8-C9-C10 53°, 0.86
4: C1-C2-C3-C4 16°; C7-C8-C9-C10 59°, 1.24
5: C1-C2-C3-C4 128°; C7-C8-C9-C10 107°, 2.31